# Calculated deprotonation enthalpies (isolated molecules, 298.15 K, ±1.9 kJ/mol)

## CC(=O)OCSCBr

ion formed	atom	deprotonation enthalpy (kJ/mol)
[CH2-]C(=O)OCSCBr	C	1511

## CS(=O)(=O)CC=S

ion formed	atom	deprotonation enthalpy (kJ/mol)
CS(=O)(=O)[CH-]C=S	C	1353
[CH2-]S(=O)(=O)CC=S	C	1489

## CC#Cc1nnc[nH]1

ion formed	atom	deprotonation enthalpy (kJ/mol)
CC#Cc1nnc[n-]1	N	1400

## C1CC2CNCC2CN1

ion formed	atom	deprotonation enthalpy (kJ/mol)
C1CC2CNCC2C[N-]1	N	1615
C1CC2C[N-]CC2CN1	N	1631

## CP(C)CC(O)CO

ion formed	atom	deprotonation enthalpy (kJ/mol)
CP(C)CC([O-])CO	O	1495
CP(C)CC(O)C[O-]	O	1510

## CS(=O)(=O)CCN

ion formed	atom	deprotonation enthalpy (kJ/mol)
[CH2-]S(=O)(=O)CCN	C	1523
CS(=O)(=O)[CH-]CN	C	1524
CS(=O)(=O)CC[NH-]	N	1582

## O=[N+]([O-])CNCO

ion formed	atom	deprotonation enthalpy (kJ/mol)
O=[N+]([O-])[CH-]NCO	C	1450
O=[N+]([O-])CNC[O-]	O	1515

## Oc1cc(Br)on1

ion formed	atom	deprotonation enthalpy (kJ/mol)
[O-]c1cc(Br)on1	O	1407